## Conformers, computed (gas phase, atoms numbered as in the SMILES, hydrogens last, ±0.1 kcal/mol)

### CS[C@]12S[C@H](CS(N)(=O)=O)[C@@H](Cl)[C@H]1S2

conformer	shape	energy above the lowest (kcal/mol)
1	C1-S2-C3-S4 -80°; S4-C5-C6-S7 65°; C5-C6-S7-N8 56°; C6-S7-N8-H21 -118°	0.00
2	C1-S2-C3-S4 64°; S4-C5-C6-S7 73°; C5-C6-S7-N8 -69°; C6-S7-N8-H21 -118°	0.18
3	C1-S2-C3-S4 67°; S4-C5-C6-S7 -55°; C5-C6-S7-N8 74°; C6-S7-N8-H21 70°	0.46
4	C1-S2-C3-S4 -80°; S4-C5-C6-S7 69°; C5-C6-S7-N8 175°; C6-S7-N8-H21 -115°	0.49
5	C1-S2-C3-S4 -83°; S4-C5-C6-S7 75°; C5-C6-S7-N8 -68°; C6-S7-N8-H21 70°	0.51

### C[C@H]([C@H]1COSC1)[C@H]1CCCCCCO1

conformer	shape	energy above the lowest (kcal/mol)
1	C1-C2-C3-C4 56°; C1-C2-C8-C9 -69°	0.00
2	C1-C2-C3-C4 176°; C1-C2-C8-C9 -69°	1.42
3	C1-C2-C3-C4 -41°; C1-C2-C8-C9 71°	1.62
4	C1-C2-C3-C4 177°; C1-C2-C8-C9 -65°	1.86
5	C1-C2-C3-C4 32°; C1-C2-C8-C9 57°	1.89

### C[C@H]([C@@H]1COSC1)[C@H]1CCCCCCO1

conformer	shape	energy above the lowest (kcal/mol)
1	C1-C2-C3-C4 176°; C1-C2-C8-C9 -63°	0.00
2	C1-C2-C3-C4 78°; C1-C2-C8-C9 -57°	0.43
3	C1-C2-C3-C4 -176°; C1-C2-C8-C9 -58°	0.58
4	C1-C2-C3-C4 -179°; C1-C2-C8-C9 -60°	0.99
5	C1-C2-C3-C4 168°; C1-C2-C8-C9 66°	1.65

### C[C@H]([C@@H]1COSC1)[C@@H]1CCCCCCO1

conformer	shape	energy above the lowest (kcal/mol)
1	C1-C2-C3-C4 61°; C1-C2-C8-C9 -55°	0.00
2	C1-C2-C3-C4 -176°; C1-C2-C8-C9 61°	1.19
3	C1-C2-C3-C4 71°; C1-C2-C8-C9 -171°	1.31
4	C1-C2-C3-C4 -178°; C1-C2-C8-C9 -150°	1.55
5	C1-C2-C3-C4 -75°; C1-C2-C8-C9 -49°	1.67

### CO[C@H]1C=C(F)C1

conformer	shape	energy above the lowest (kcal/mol)
1	C1-O2-C3-C4 -177°	0.00
2	C1-O2-C3-C4 -41°	1.12

14
CO[C@H]1C=C(F)C1 conformer 1, 0.00 kcal/mol
C 0.668 1.896 0.709
O 1.123 0.637 0.265
C 0.164 -0.008 -0.525
C 0.576 -1.391 -0.966
C -0.467 -1.922 -0.332
F -0.942 -3.156 -0.248
C -1.034 -0.669 0.253
H 1.463 2.336 1.302
H 0.441 2.553 -0.136
H -0.229 1.799 1.327
H -0.170 0.651 -1.334
H 1.382 -1.759 -1.576
H -0.936 -0.573 1.332
H -2.037 -0.394 -0.070

14
CO[C@H]1C=C(F)C1 conformer 2, 1.12 kcal/mol
C -1.338 -1.041 0.838
O -0.117 -0.635 1.420
C 0.771 0.005 0.543
C 0.942 -0.528 -0.873
C 0.602 0.659 -1.374
F 0.578 1.142 -2.608
C 0.326 1.373 -0.091
H -1.877 -0.205 0.386
H -1.184 -1.808 0.077
H -1.939 -1.451 1.644
H 1.704 0.097 1.094
H 1.277 -1.465 -1.286
H 0.969 2.222 0.134
H -0.714 1.634 0.097

### C=CCC#N

conformer	shape	energy above the lowest (kcal/mol)
1	C1-C2-C3-C4 1°	0.00
2	C1-C2-C3-C4 122°	0.82

10
C=CCC#N conformer 1, 0.00 kcal/mol
C -0.268 1.392 -0.482
C -0.229 0.112 -0.836
C 0.130 -1.030 0.078
C 0.430 -0.601 1.443
N 0.663 -0.239 2.515
H -0.037 1.709 0.525
H -0.534 2.153 -1.201
H -0.465 -0.181 -1.851
H -0.688 -1.751 0.118
H 0.997 -1.565 -0.311

10
C=CCC#N conformer 2, 0.82 kcal/mol
C 1.390 0.847 0.410
C 0.548 -0.182 0.423
C -0.900 -0.063 0.034
C -1.241 -0.961 -1.073
N -1.494 -1.679 -1.943
H 2.421 0.728 0.706
H 1.069 1.833 0.102
H 0.886 -1.164 0.726
H -1.131 0.959 -0.262
H -1.546 -0.319 0.876